Calculated positions (Å) and forces (eV/Å, ±0.009), distorted molecules. Atoms in the order of the SMILES, hydrogens last

C1CC(C2CCC2)C1

Energy above the relaxed shape: 1.164 eV

atom x y z Fx Fy Fz
C1 0.929 1.438 -2.191 1.843 2.972 1.461
C2 -0.244 1.659 -1.097 1.124 -1.605 -3.169
C3 0.424 0.478 -0.407 1.211 1.874 2.030
C4 -0.431 -0.421 0.300 -1.891 -4.181 1.767
C5 -1.249 -0.051 1.592 4.543 -1.401 0.586
C6 -0.967 -1.500 2.143 0.100 -0.729 1.159
C7 0.210 -1.678 1.120 -2.372 1.934 -0.157
C8 1.184 0.069 -1.611 0.743 -2.094 -2.263
H9 1.823 2.168 -1.982 -1.577 -1.263 -0.308
H10 0.697 1.536 -3.221 -0.349 0.001 -0.855
H11 -0.282 2.582 -0.595 -0.323 1.035 0.473
H12 -1.147 1.366 -1.663 0.008 0.297 0.853
H13 1.194 0.946 0.289 -0.842 -0.581 -0.403
H14 -1.169 -0.942 -0.339 0.260 0.571 -0.354
H15 -0.625 0.647 2.183 -0.566 -0.055 -0.179
H16 -2.206 0.272 1.476 -2.668 0.917 -0.243
H17 -1.807 -2.207 1.935 0.620 0.600 0.105
H18 -0.676 -1.634 3.276 -0.657 0.438 -2.169
H19 1.078 -1.293 1.531 1.926 0.588 1.072
H20 0.431 -2.625 0.679 -0.255 -0.512 -0.515
H21 2.226 -0.345 -1.549 -0.838 0.738 0.299
H22 0.673 -0.683 -2.269 -0.038 0.456 0.810

Bond to hydrogen, length, relaxed length, force on H away from its neighbour:
C1–H9 1.173 1.089 -2.043
C1–H10 1.060 1.087 0.907
C2–H11 1.051 1.087 1.146
C2–H12 1.105 1.091 -0.522
C3–H13 1.139 1.094 -1.055
C4–H14 1.107 1.094 -0.238
C5–H15 1.107 1.091 -0.449
C5–H16 1.017 1.088 2.830
C6–H17 1.117 1.089 -0.865
C6–H18 1.177 1.087 -2.299
C7–H19 1.035 1.092 2.260
C7–H20 1.068 1.088 0.614
C8–H21 1.123 1.088 -1.033
C8–H22 1.122 1.091 -0.763

C=CCO[P@@](=O)(O)OC

Energy above the relaxed shape: 4.077 eV

atom x y z Fx Fy Fz
C1 0.673 -2.823 -0.803 3.704 4.031 -0.287
C2 1.287 -1.554 -0.981 -1.892 -2.122 0.811
C3 0.443 -0.292 -1.319 2.708 -2.678 -5.265
O4 0.507 0.717 -0.359 4.737 1.870 -8.611
P5 -0.211 0.400 0.798 -12.843 2.296 10.426
O6 -1.665 -0.220 0.729 5.510 1.585 -0.192
O7 0.721 -0.072 1.877 0.190 -5.997 4.342
O8 -0.317 2.094 1.543 1.043 -5.035 -1.096
C9 -1.158 2.834 0.789 -0.707 3.753 -1.403
H10 1.360 -3.611 -0.474 -0.895 -0.059 -0.421
H11 -0.344 -2.862 -1.047 -1.296 -0.716 0.163
H12 2.374 -1.462 -0.847 -0.621 0.182 0.070
H13 -0.518 -0.614 -1.687 -0.955 0.176 1.207
H14 0.831 0.020 -2.383 -0.037 0.494 2.310
H15 0.287 -0.972 2.429 1.841 4.074 -2.500
H16 -1.346 3.801 1.324 0.505 -0.488 -0.417
H17 -0.728 3.115 -0.234 -0.552 -0.407 1.102
H18 -2.165 2.484 0.671 -0.441 -0.958 -0.239

Bond to hydrogen, length, relaxed length, force on H away from its neighbour:
C1–H10 1.096 1.080 -0.645
C1–H11 1.047 1.083 1.248
C2–H12 1.099 1.082 -0.590
C3–H13 1.078 1.089 0.387
C3–H14 1.175 1.087 -1.973
O7–H15 1.142 0.961 -5.121
C9–H16 1.121 1.083 -0.705
C9–H17 1.145 1.087 -1.292
C9–H18 1.073 1.089 0.753